# Acidities, calculated (gas phase, 298.15 K, machine-learned potential, ±0.02 eV)

## C#Cc1ccsc1

ion formed     atom  deprotonation enthalpy (eV)
[C-]#Cc1ccsc1  C     16.101

## CNC(=O)NCS

ion formed     atom  deprotonation enthalpy (eV)
CNC(=O)NC[S-]  S     14.733
CNC(=O)[N-]CS  N     15.313
C[N-]C(=O)NCS  N     15.384

## C#CC(=O)C=CCO

ion formed        atom  deprotonation enthalpy (eV)
[C-]#CC(=O)C=CCO  C     15.352
C#CC(=O)C=CC[O-]  O     15.643

## Nc1cocc1CO

ion formed      atom  deprotonation enthalpy (eV)
[NH-]c1cocc1CO  N     15.687
Nc1cocc1C[O-]   O     15.779

## Nc1cscc1Br

ion formed      atom  deprotonation enthalpy (eV)
[NH-]c1cscc1Br  N     15.772

## CC#CC=CC=CO

ion formed      atom  deprotonation enthalpy (eV)
CC#CC=CC=C[O-]  O     14.729

## CC#CCC(=O)N=[N+]=[N-]

ion formed                 atom  deprotonation enthalpy (eV)
CC#C[CH-]C(=O)N=[N+]=[N-]  C     14.886

## C=CCC(O)CC#N

ion formed        atom  deprotonation enthalpy (eV)
C=CCC([O-])CC#N   O     15.525
C=CCC(O)[CH-]C#N  C     15.735